# Bonds broken and formed (computed, isolated molecules, 298.15 K, bond dissociation enthalpies in kJ/mol, from a machine-learned potential, ±3 kJ/mol)

COC(CP(C)C)OC + methane (C) -> ethane (CC) + COC(O)CP(C)C; broken C-O in COC(CP(C)C)OC 345.1, C-H in methane (C) 438.0; formed C-C in ethane (CC) 376.5, O-H in COC(O)CP(C)C 447.7; ΔH 783.1 - 824.2 = -41.1 kJ/mol

CSc1cc(C2CC2)nc(OC(C)=O)n1 + hydrogen chloride (Cl) -> CSc1nc(OC(C)=O)nc(C2CC2)c1Cl + hydrogen ([H][H]); broken C-H in CSc1cc(C2CC2)nc(OC(C)=O)n1 484.1, Cl-H in hydrogen chloride (Cl) 431.1; formed C-Cl in CSc1nc(OC(C)=O)nc(C2CC2)c1Cl 409.0, H-H in hydrogen ([H][H]) 435.4; ΔH 915.2 - 844.4 = 70.8 kJ/mol

CC(C)CCC(C[N+](=O)[O-])C(C)C + hydrogen peroxide (OO) -> CC(C)CCO + CC(C)C(O)C[N+](=O)[O-]; broken C-C in CC(C)CCC(C[N+](=O)[O-])C(C)C 359.7, O-O in hydrogen peroxide (OO) 209.5; formed C-O in CC(C)CCO 392.4, C-O in CC(C)C(O)C[N+](=O)[O-] 402.6; ΔH 569.2 - 795.0 = -225.8 kJ/mol